## Torsional profiles, computed (gas phase, the rest relaxed at each angle, atoms numbered as in the SMILES, hydrogens last, from a machine-learned potential, ±0.4 kJ/mol)

### N#C[C@@H](Br)CBr

C2-C3-C5-Br6 angle (degrees): torsional energy (kJ/mol)
- 0: 28.0
- 15: 23.4
- 30: 14.1
- 45: 5.1
- 60: 0.0
- 75: 0.8
- 90: 6.8
- 105: 14.5
- 120: 18.5
- 135: 16.0
- 150: 9.6
- 165: 4.7
- 180: 5.0
- 195: 11.2
- 210: 21.5
- 225: 31.1
- 240: 33.9
- 255: 28.5
- 270: 18.9
- 285: 10.5
- 300: 6.9
- 315: 9.6
- 330: 17.0
- 345: 25.0

### S=C=NCc1ccco1

C2-N3-C4-C5 angle (degrees): torsional energy (kJ/mol)
- 0: 0.3
- 15: 0.1
- 30: 0.0
- 45: 0.1
- 60: 0.4
- 75: 0.9
- 90: 1.6
- 105: 2.3
- 120: 2.8
- 135: 3.3
- 150: 3.6
- 165: 3.8
- 180: 3.9
- 195: 3.8
- 210: 3.6
- 225: 3.3
- 240: 2.8
- 255: 2.3
- 270: 1.6
- 285: 0.9
- 300: 0.4
- 315: 0.1
- 330: 0.0
- 345: 0.1

### C#C[C@@H]1C[C@@H]1OC(C)=O

C5-O6-C7-C8 angle (degrees): torsional energy (kJ/mol)
- 0: 22.6
- 15: 24.4
- 30: 28.6
- 45: 35.1
- 60: 42.6
- 75: 48.1
- 90: 48.7
- 105: 42.9
- 120: 32.1
- 135: 19.2
- 150: 7.4
- 165: 0.8
- 180: 0.0
- 195: 4.1
- 210: 13.6
- 225: 27.2
- 240: 42.2
- 255: 53.7
- 270: 58.0
- 285: 55.4
- 300: 47.1
- 315: 36.2
- 330: 27.9
- 345: 23.6

### NC(=O)[C@@H]1CC=CCC1

N1-C2-C4-C5 angle (degrees): torsional energy (kJ/mol)
- 0: 1.4
- 15: 0.0
- 30: 0.1
- 45: 1.8
- 60: 4.4
- 75: 8.3
- 90: 12.5
- 105: 14.0
- 120: 11.8
- 135: 8.4
- 150: 6.2
- 165: 5.0
- 180: 4.8
- 195: 5.4
- 210: 6.9
- 225: 8.6
- 240: 9.8
- 255: 10.0
- 270: 9.2
- 285: 7.6
- 300: 6.1
- 315: 5.3
- 330: 4.4
- 345: 3.2

### P/C=C/c1cccs1

C2-C3-C4-C5 angle (degrees): torsional energy (kJ/mol)
- 0: 4.7
- 15: 4.7
- 30: 5.6
- 45: 8.2
- 60: 12.3
- 75: 16.5
- 90: 18.9
- 105: 17.4
- 120: 12.7
- 135: 7.3
- 150: 3.1
- 165: 0.6
- 180: 0.0
- 195: 0.6
- 210: 3.1
- 225: 7.3
- 240: 12.7
- 255: 17.4
- 270: 18.9
- 285: 16.5
- 300: 12.3
- 315: 8.2
- 330: 5.6
- 345: 4.7

### C#CCO

C2-C3-O4-H8 angle (degrees): torsional energy (kJ/mol)
- 0: 2.5
- 15: 2.0
- 30: 0.9
- 45: 0.0
- 60: 0.2
- 75: 1.6
- 90: 4.1
- 105: 6.7
- 120: 8.5
- 135: 8.9
- 150: 8.1
- 165: 7.1
- 180: 6.7
- 195: 7.1
- 210: 8.1
- 225: 8.9
- 240: 8.5
- 255: 6.7
- 270: 4.1
- 285: 1.6
- 300: 0.2
- 315: 0.0
- 330: 0.9
- 345: 2.0